## Computed interaction energies (isolated molecules, molecules kept rigid in the shapes that they have in contact, zero with the same shapes far apart, machine-learned potential, ±0.004 eV)

### CNC (dimethylamine) and NC(N)=O (urea), N···H

distance (Å): interaction energy (eV)
1.61: -0.193
1.81: -0.379
2.01: -0.421
2.21: -0.397
2.41: -0.347
2.71: -0.265
3.01: -0.194
3.51: -0.112
4.01: -0.064
5.01: -0.023
6.01: -0.008
8.01: -0.001

### OC1CCCC1 and CC (ethane), H···C

2.19: -0.036
2.39: -0.078
2.59: -0.087
2.79: -0.082
2.99: -0.071
3.29: -0.053
3.59: -0.038
4.09: -0.021
4.59: -0.012
5.59: -0.005
6.59: -0.002
8.59: -0.001